Bonds broken and formed, calculated (gas phase, 298.15 K, bond dissociation enthalpies in kcal/mol, ±0.5 kcal/mol)

CC#CC=CC=O + S (hydrogen sulfide) → CC#CS + C=CC=O (acrolein); broken C-C in CC#CC=CC=O 139.2, S-H in S (hydrogen sulfide) 90.9; formed C-S in CC#CS 107.3, C-H in C=CC=O (acrolein) 111.9; ΔH 230.1 - 219.2 = 10.9 kcal/mol

CC(=O)NC=[N+]=[N-] + ClCl (chlorine) → Cl (hydrogen chloride) + [N-]=[N+]=CNC(=O)CCl; broken H-C in CC(=O)NC=[N+]=[N-] 98.9, Cl-Cl in ClCl (chlorine) 57.8; formed H-Cl in Cl (hydrogen chloride) 103.0, C-Cl in [N-]=[N+]=CNC(=O)CCl 79.5; ΔH 156.7 - 182.5 = -25.8 kcal/mol